**Deprotonation enthalpies (computed, gas phase, 298.15 K, ±0.6 kcal/mol)**

**COC(=O)c1cccc(CCC(C)=O)c1**

ion formed: atom, deprotonation enthalpy (kcal/mol)
COC(=O)c1cccc(C[CH-]C(C)=O)c1: C, 357.7
[CH2-]C(=O)CCc1cccc(C(=O)OC)c1: C, 360.2

**COC(=O)c1cccc(CCC(N)=O)c1**

COC(=O)c1cccc(CCC([NH-])=O)c1: N, 355.0
COC(=O)c1cccc(C[CH-]C(N)=O)c1: C, 366.8

**COC(=O)c1cccc(CCC=O)c1**

COC(=O)c1cccc(C[CH-]C=O)c1: C, 354.9

**COC(=O)c1cccc(CCCO)c1**

COC(=O)c1cccc(CCC[O-])c1: O, 367.2

**COC(=O)c1cccc(CCNC(C)=O)c1**

COC(=O)c1cccc(CC[N-]C(C)=O)c1: N, 354.7
[CH2-]C(=O)NCCc1cccc(C(=O)OC)c1: C, 370.8

**COC(=O)c1cccc(CCOC(C)=O)c1**

[CH2-]C(=O)OCCc1cccc(C(=O)OC)c1: C, 366.0